# Calculated proton affinities (isolated molecules, 298.15 K, machine-learned potential, ±0.6 kcal/mol)

## C=Cc1ccc2nc(CC)[nH]c2c1

ion formed                   atom  proton affinity (kcal/mol)
C=Cc1ccc2[nH+]c(CC)[nH]c2c1  N     233.8

## CCC(=O)Nc1cccc(C(C)=O)c1

ion formed                    atom  proton affinity (kcal/mol)
CCC(=[OH+])Nc1cccc(C(C)=O)c1  O     213.7
CCC(=O)Nc1cccc(C(C)=[OH+])c1  O     209.3

## CC(=O)NCOC(=O)C(N)C(C)C

ion formed                    atom  proton affinity (kcal/mol)
CC(=O)NCOC(=O)C([NH3+])C(C)C  N     228.6
CC(=[OH+])NCOC(=O)C(N)C(C)C   O     216.8
CC(=O)NCOC(=[OH+])C(N)C(C)C   O     216.4

## NCCC(N)CBr

ion formed       atom  proton affinity (kcal/mol)
NCCC([NH3+])CBr  N     233.6
NC(CBr)CC[NH3+]  N     231.7

## C#CCC(=O)N(C)CNC(C)=O

ion formed                 atom  proton affinity (kcal/mol)
C#CCC(=[OH+])N(C)CNC(C)=O  O     224.9
C#CCC(=O)N(C)CNC(C)=[OH+]  O     224.5

## CC(=O)CC=CCc1ccccc1

ion formed               atom  proton affinity (kcal/mol)
CC(=[OH+])CC=CCc1ccccc1  O     209.2

## CC(=O)Oc1ccncc1C#N

ion formed              atom  proton affinity (kcal/mol)
CC(=O)Oc1cc[nH+]cc1C#N  N     213.0
CC(=O)Oc1ccncc1C#[NH+]  N     193.0
CC(=[OH+])Oc1ccncc1C#N  O     187.2

## CNC1CCCCCCC1

ion formed         atom  proton affinity (kcal/mol)
C[NH2+]C1CCCCCCC1  N     231.1